Reaction energies, calculated (isolated molecules, 298.15 K, machine-learned potential, ±0.6 kcal/mol)

| reaction | heat of reaction (kcal/mol) | ΔG (kcal/mol) |
| --- | --- | --- |
| O=[N+]([O-])CC=NCO + [H][H] (hydrogen) → O=[N+]([O-])CCNCO | -25.2 | -15.8 |
| O=[N+]([O-])CC=NCO → O=CN=CC[N+](=O)[O-] + [H][H] (hydrogen) | 15.5 | 6.5 |
| O=[N+]([O-])CC=NCO + C (methane) → C=NCO + CC[N+](=O)[O-] | 5.6 | 3.4 |
| O=[N+]([O-])CC=NCO + C (methane) → CC=NCO + C[N+](=O)[O-] (nitromethane) | 1.5 | -1.3 |
| O=[N+]([O-])CC=NCO + ClCl (chlorine) → O=[N+]([O-])CC=NC(O)Cl + Cl (hydrogen chloride) | -31.8 | -31.2 |
| O=[N+]([O-])CC=NCO + 3 [H][H] (hydrogen) → NCC=NCO + 2 O (water) | -105.3 | -102.4 |
| O=[N+]([O-])CC=NCO + ClCl (chlorine) → O=[N+]([O-])C(Cl)C=NCO + Cl (hydrogen chloride) | -23.6 | -23.0 |
| O=C(C=CCO)B(O)O + Br (hydrogen bromide) → O=C(B(O)O)C(Br)CCO | -14.6 | -3.5 |
| O=C(C=CCO)B(O)O + [H][H] (hydrogen) → OCC=CC(O)B(O)O | -14.8 | -6.7 |
| O=C(C=CCO)B(O)O + CN (methylamine) → CN=C(C=CCO)B(O)O + O (water) | -5.7 | -4.3 |
| O=C(C=CCO)B(O)O + NO (hydroxylamine) → OCC=CC(=NO)B(O)O + O (water) | -15.7 | -14.5 |
| O=C(C=CCO)B(O)O + C#N (hydrogen cyanide) → N#CC(O)(C=CCO)B(O)O | -8.9 | 1.7 |
| O=C(C=CCO)B(O)O + O (water) → O=C(B(O)O)C(O)CCO | -10.0 | 1.3 |
| O=C(C=CCO)B(O)O + CO (methanol) → COC(O)(C=CCO)B(O)O | -4.3 | 8.1 |
| O=C(C=CCO)B(O)O + C (methane) → CC=CC(=O)B(O)O + CO (methanol) | 4.1 | 2.1 |
| C=CCC=CC(C)=O + [H][H] (hydrogen) → CCCC=CC(C)=O | -30.6 | -22.0 |
| C=CCC=CC(C)=O + [H][H] (hydrogen) → C=CCC=CC(C)O | -12.1 | -3.2 |
| C=CCC=CC(C)=O + CO (methanol) → C=CCC=CC(C)(O)OC | -6.4 | 6.8 |
| C=CCC=CC(C)=O + O (water) → C=CCC(O)CC(C)=O | -11.9 | -0.4 |
| C=CCC=CC(C)=O + O (water) → C=CCC=CC(C)(O)O | -2.6 | 9.2 |
| C=CCC=CC(C)=O + Cl (hydrogen chloride) → C=CCC(Cl)CC(C)=O | -14.1 | -2.9 |
| C=CCC=CC(C)=O + [H][H] (hydrogen) → C=CCCCC(C)=O | -27.8 | -18.9 |
| C=CCC=CC(C)=O + NO (hydroxylamine) → C=CCC=CC(C)=NO + O (water) | -11.8 | -10.5 |
| CCCC(C)SC + OO (hydrogen peroxide) → CCCC(C)S(C)=O + O (water) | -52.6 | -51.2 |
| CCCC(C)SC + C (methane) → CCC (propane) + CSC(C)C | 2.2 | 0.5 |
| CCCC(C)SC + C (methane) → CCCC (butane) + CCSC | 4.2 | 2.2 |
| CCCC(C)SC + ClCl (chlorine) → CSC(C)CCCCl + Cl (hydrogen chloride) | -29.7 | -28.7 |
| CCCC(C)SC + ClCl (chlorine) → CCCC(C)SCCl + Cl (hydrogen chloride) | -28.1 | -27.5 |
| O=C(OCS)C(O)O + ClCl (chlorine) → O=C(OCS)C(O)(O)Cl + Cl (hydrogen chloride) | -31.0 | -30.2 |
| O=C(OCS)C(O)O + C (methane) → CC(O)O + O=COCS | 4.0 | 2.3 |
| O=C(OCS)C(O)O + O (water) → O=C(O)C(O)O + OCS | 4.0 | 2.3 |
| O=C(OCS)C(O)O → O=C(O)C(=O)OCS + [H][H] (hydrogen) | 8.2 | -0.1 |
| O=C(OCS)C(O)O + ClCl (chlorine) → O=C(OC(S)Cl)C(O)O + Cl (hydrogen chloride) | -24.5 | -23.9 |
| O=C(OCS)C(O)O + C (methane) → CC(=O)OCS + OCO | 2.0 | -0.1 |
| CCC=CC(F)(F)F + Br (hydrogen bromide) → CCCC(Br)C(F)(F)F | -14.4 | -3.7 |
| CCC=CC(F)(F)F + [H][H] (hydrogen) → CCCCC(F)(F)F | -31.3 | -22.9 |
| CCC=CC(F)(F)F + O (water) → CCC(O)CC(F)(F)F | -12.6 | -1.2 |
| CCC=CC(F)(F)F + C=CC=C (1,3-butadiene) → CCC1CC=CCC1C(F)(F)F | -39.4 | -24.0 |
| CCC=CC(F)(F)F + ClCl (chlorine) → FC(F)(F)C=CCCCl + Cl (hydrogen chloride) | -27.4 | -27.3 |
| CCC=CC(F)(F)F + ClCl (chlorine) → CC(Cl)C=CC(F)(F)F + Cl (hydrogen chloride) | -29.2 | -28.7 |
| CCC=CC(F)(F)F + Br (hydrogen bromide) → CCC(Br)CC(F)(F)F | -17.4 | -6.1 |
| CCC=CC(F)(F)F + C (methane) → C=CCC (1-butene) + CC(F)(F)F | 1.2 | -0.2 |
| CC(C)CC(C)C(C)C + ClCl (chlorine) → CC(C)CC(C)(Cl)C(C)C + Cl (hydrogen chloride) | -31.4 | -30.0 |
| CC(C)CC(C)C(C)C + C (methane) → CC (ethane) + CCCC(C)C(C)C | 4.3 | 2.9 |
| CC(C)CC(C)C(C)C + ClCl (chlorine) → CC(C)CC(CCl)C(C)C + Cl (hydrogen chloride) | -28.7 | -28.1 |
| CC(C)CC(C)C(C)C + C (methane) → CC (ethane) + CC(C)CCC(C)C | 2.6 | 1.5 |
| C=CSC(F)C=C + [H][H] (hydrogen) → C=CC(F)SCC | -30.5 | -21.9 |
| C=CSC(F)C=C + Br (hydrogen bromide) → C=CC(F)SCCBr | -18.0 | -6.9 |
| C=CSC(F)C=C + BrBr (bromine) → C=CSC(F)C(Br)CBr | -27.5 | -16.2 |
| C=CSC(F)C=C + Br (hydrogen bromide) → C=CC(F)SC(C)Br | -18.4 | -7.5 |
| C=CSC(F)C=C + O (water) → C=CSC(F)CCO | -10.4 | 0.3 |
| C=CSC(F)C=C + ClCl (chlorine) → C=CSC(F)(Cl)C=C + Cl (hydrogen chloride) | -28.3 | -27.5 |
| C=CSC(F)C=C + OO (hydrogen peroxide) → C=CC(F)S(=O)C=C + O (water) | -47.6 | -46.0 |
| C=CSC(F)C=C + Cl (hydrogen chloride) → C=CC(F)SCCCl | -15.7 | -4.7 |
| C#CCN=CCN(C)C + [H][H] (hydrogen) → C#CCNCCN(C)C | -22.0 | -13.0 |
| C#CCN=CCN(C)C + C (methane) → C#CC (propyne) + CN=CCN(C)C | 0.4 | -1.0 |
| C#CCN=CCN(C)C + C (methane) → C#CCN=CC + CN(C)C (trimethylamine) | 3.0 | 1.4 |
| C#CCN=CCN(C)C + ClCl (chlorine) → C#CC(Cl)N=CCN(C)C + Cl (hydrogen chloride) | -28.6 | -27.9 |
| C#CCN=CCN(C)C + [H][H] (hydrogen) → C=CCN=CCN(C)C | -42.5 | -33.4 |
| C#CCN=CCN(C)C + ClCl (chlorine) → C#CCN=CCN(C)CCl + Cl (hydrogen chloride) | -33.4 | -32.7 |
| O=CC(O)C(=O)OCO + C (methane) → C=O (formaldehyde) + CC(O)C(=O)OCO | 5.9 | 4.6 |
| O=CC(O)C(=O)OCO + C (methane) → CC(O)C=O + O=COCO | 4.1 | 2.3 |
| O=CC(O)C(=O)OCO + CN (methylamine) → CN=CC(O)C(=O)OCO + O (water) | -6.7 | -5.0 |
| O=CC(O)C(=O)OCO + O (water) → O=C(OCO)C(O)C(O)O | -12.0 | -0.3 |
| O=CC(O)C(=O)OCO + ClCl (chlorine) → O=CC(O)(Cl)C(=O)OCO + Cl (hydrogen chloride) | -28.8 | -27.9 |
| O=CC(O)C(=O)OCO + C#N (hydrogen cyanide) → N#CC(O)C(O)C(=O)OCO | -16.9 | -5.5 |
| O=CC(O)C(=O)OCO + ClCl (chlorine) → O=CC(O)C(=O)OC(O)Cl + Cl (hydrogen chloride) | -28.9 | -28.0 |
| O=CC(O)C(=O)OCO + NO (hydroxylamine) → O=C(OCO)C(O)C=NO + O (water) | -11.5 | -10.1 |
| COC(N)(C#N)CCF + ClCl (chlorine) → COC(N)(C#N)C(Cl)CF + Cl (hydrogen chloride) | -26.6 | -25.8 |
| COC(N)(C#N)CCF + ClCl (chlorine) → N#CC(N)(CCF)OCCl + Cl (hydrogen chloride) | -29.1 | -28.4 |
| COC(N)(C#N)CCF + C (methane) → CCC(N)(C#N)OC + CF (fluoromethane) | 4.5 | 3.0 |
| COC(N)(C#N)CCF + C (methane) → CCF + COC(C)(N)C#N | 1.1 | -1.2 |
| COC(N)(C#N)CCF + O (water) → COC(N)(CCF)C(N)=O | -23.1 | -11.4 |
| NCCSCC1CC1 + C (methane) → CCN (ethylamine) + CSCC1CC1 | 3.8 | 1.8 |
| NCCSCC1CC1 + [H][H] (hydrogen) → CCCCSCCN | -36.1 | -28.0 |
| NCCSCC1CC1 + OO (hydrogen peroxide) → NCCS(=O)CC1CC1 + O (water) | -52.6 | -50.9 |
| NCCSCC1CC1 + ClCl (chlorine) → NCCSC(Cl)C1CC1 + Cl (hydrogen chloride) | -29.9 | -28.9 |
| NCCSCC1CC1 + C (methane) → CCSCC1CC1 + CN (methylamine) | 5.0 | 3.3 |
| NCCSCC1CC1 + ClCl (chlorine) → NC(Cl)CSCC1CC1 + Cl (hydrogen chloride) | -35.1 | -34.1 |
| NCCSCC1CC1 + [H][H] (hydrogen) → CC(C)CSCCN | -38.0 | -29.7 |